Calculated positions (Å), a molecule relaxed and distorted. Atoms in the order of the SMILES, hydrogens last

CC[C@@H]1CC[C@H]1c1ccncc1:

Relaxed:
atom	x (Å)	y (Å)	z (Å)
C1	2.481	0.690	0.570
C2	2.196	-0.806	0.605
C3	0.720	-1.111	0.721
C4	0.230	-2.571	0.609
C5	-1.004	-2.049	-0.156
C6	-0.202	-0.764	-0.482
C7	-0.906	0.553	-0.537
C8	-1.661	1.030	0.534
C9	-2.290	2.262	0.432
N10	-2.226	3.046	-0.649
C11	-1.506	2.586	-1.673
C12	-0.838	1.367	-1.664
H13	2.128	1.174	1.482
H14	1.973	1.166	-0.270
H15	3.547	0.889	0.474
H16	2.582	-1.281	-0.301
H17	2.724	-1.266	1.446
H18	0.308	-0.654	1.625
H19	0.066	-3.127	1.529
H20	0.885	-3.145	-0.045
H21	-1.827	-1.825	0.523
H22	-1.380	-2.629	-0.994
H23	0.362	-0.914	-1.406
H24	-1.763	0.453	1.445
H25	-2.876	2.644	1.258
H26	-1.459	3.224	-2.546
H27	-0.269	1.057	-2.530

10.741 eV higher:
atom	x (Å)	y (Å)	z (Å)
C1	2.512	0.686	0.530
C2	2.206	-0.903	0.680
C3	0.763	-1.277	0.711
C4	0.321	-2.498	0.665
C5	-1.051	-2.109	-0.307
C6	-0.358	-0.851	-0.389
C7	-0.893	0.476	-0.666
C8	-1.758	1.053	0.603
C9	-2.348	2.337	0.545
N10	-2.104	3.126	-0.487
C11	-1.501	2.593	-1.587
C12	-0.763	1.336	-1.659
H13	2.199	1.044	1.721
H14	1.918	1.120	-0.485
H15	3.397	0.841	0.559
H16	2.519	-1.463	-0.245
H17	2.767	-1.174	1.406
H18	0.418	-0.643	1.758
H19	0.246	-3.036	1.509
H20	0.774	-3.120	-0.158
H21	-1.809	-1.835	0.694
H22	-1.301	-2.661	-0.851
H23	0.357	-0.835	-1.410
H24	-1.836	0.510	1.504
H25	-2.993	3.010	1.367
H26	-1.326	3.220	-2.561
H27	-0.385	0.944	-2.532